Proton affinities, calculated (isolated molecules, 298.15 K, ±0.02 eV)

CS(=O)(=O)c1c[nH]c2cc(Br)ccc12

ion formed: atom; proton affinity (eV)
CS(=O)(=[OH+])c1c[nH]c2cc(Br)ccc12: O; 8.752

OCc1cc(O)cc2c1CCC2

Oc1cc(C[OH2+])c2c(c1)CCC2: O; 8.419
OCc1cc([OH2+])cc2c1CCC2: O; 8.072

CS(=O)CC(=O)Cc1ccc(C#N)cc1

CS(=[OH+])CC(=O)Cc1ccc(C#N)cc1: O; 9.100
CS(=O)CC(=O)Cc1ccc(C#[NH+])cc1: N; 8.648

CCCNC(=O)C(N)Cc1ccccc1

CCCNC(=O)C([NH3+])Cc1ccccc1: N; 9.839
CCCNC(=[OH+])C(N)Cc1ccccc1: O; 9.833

C#CCC(C)COC(C)=O

C#CCC(C)COC(C)=[OH+]: O; 8.762
C#CCC(C)C[OH+]C(C)=O: O; 8.190

CC(C)(C)C1CCCC(C#N)C1

CC(C)(C)C1CCCC(C#[NH+])C1: N; 8.509